# Reaction energies, computed (gas phase, 298.15 K, machine-learned potential, ±0.03 eV)

| reaction | type | reaction enthalpy (eV) | ΔG (eV) |
| --- | --- | --- | --- |
| CP(C)n1ncnn1 + ClCl -> CP(C)n1nnc(Cl)n1 + Cl | chlorination of the aromatic ring | -1.104 | -1.083 |
| CP(CF)C1CCCN1 + ClCl -> FCP(CCl)C1CCCN1 + Cl | chlorination of a saturated carbon | -1.116 | -1.102 |
| CP(CN)c1ccoc1 + ClCl -> CP(CN)c1cocc1Cl + Cl | chlorination of the aromatic ring | -1.144 | -1.096 |
| CS(=O)(=O)C1(O)CCC1 -> CS(=O)(=O)C1=CCC1 + O | loss of water | 0.955 | 0.423 |
| CS(=O)(=O)C1CCCN1 + ClCl -> CS(=O)(=O)C1CCC(Cl)N1 + Cl | chlorination of a saturated carbon | -1.539 | -1.511 |
| CS(=O)(=O)C1CCCS1 + OO -> CS(=O)(=O)C1CCCS1=O + O | oxidation of the sulfur atom with hydrogen peroxide | -2.150 | -2.095 |
| CS(=O)(=O)C1CCNN1 + ClCl -> CS(=O)(=O)C1(Cl)CCNN1 + Cl | chlorination of a saturated carbon | -1.232 | -1.200 |
| CS(=O)(=O)C1CCNO1 + ClCl -> CS(=O)(=O)C1CC(Cl)NO1 + Cl | chlorination of a saturated carbon | -1.267 | -1.242 |